Calculated positions (Å) and forces (eV/Å, ±0.009), distorted molecules. Atoms in the order of the SMILES, hydrogens last

C=C(C)CCCc1ccc(C)cc1:

Energy above the relaxed shape: 5.238 eV

31
positions, forces
C -2.703 1.241 0.315 1.283 5.458 5.276
C -1.729 2.117 0.815 2.811 -3.249 -2.987
C -1.748 2.937 2.060 8.280 2.510 -4.566
C -0.251 2.035 0.095 -1.399 4.501 -0.517
C 0.907 1.796 1.056 -2.555 -4.010 -2.066
C 0.806 0.262 1.412 1.420 2.161 6.206
C 0.887 -0.762 0.444 -4.377 -0.617 -1.825
C 1.891 -0.948 -0.374 7.167 2.222 0.225
C 1.980 -1.826 -1.408 3.080 0.174 -2.241
C 0.923 -2.510 -1.740 -4.996 -4.565 1.140
C 1.025 -3.628 -2.768 -4.276 -1.655 0.185
C -0.380 -2.464 -0.832 3.746 0.795 -3.323
C -0.334 -1.450 0.100 0.311 -1.607 -0.529
H -3.615 1.445 0.855 -0.700 -0.848 -0.312
H -2.636 0.725 -0.534 0.331 -1.970 -3.040
H -1.057 2.613 2.835 -0.055 0.010 -0.149
H -2.630 2.934 2.311 -9.055 0.328 3.513
H -1.469 4.070 1.697 -0.485 -2.607 1.164
H -0.302 1.461 -0.852 0.231 -0.098 0.906
H 0.054 3.179 -0.288 -1.331 -2.468 0.624
H 1.751 1.734 0.488 2.613 0.982 -1.545
H 0.929 2.556 1.773 0.203 0.421 1.549
H -0.124 0.173 2.027 0.795 -0.359 -0.284
H 1.736 0.021 2.108 -1.838 0.654 -0.685
H 2.960 -0.425 -0.204 -2.626 -0.681 0.106
H 2.910 -1.993 -2.086 -1.466 0.703 1.621
H -0.167 -3.757 -3.088 3.110 0.068 0.104
H 1.308 -4.708 -2.465 -0.273 1.944 0.248
H 1.622 -3.403 -3.618 0.318 0.456 -0.720
H -1.216 -3.090 -1.221 0.523 0.835 0.866
H -1.243 -1.261 0.592 -0.791 0.513 1.057

OC(O)(Cc1ccc(Cl)cc1)c1ccco1:

Energy above the relaxed shape: 4.216 eV

27
positions, forces
O 1.093 -1.382 -0.236 -0.208 -5.804 -0.129
C 0.186 -0.526 -0.804 0.035 0.436 -1.709
O -1.179 -1.005 -1.105 1.350 0.061 5.479
C 0.333 0.747 0.074 -2.679 -0.949 -0.694
C -0.297 0.540 1.392 0.506 -0.686 1.271
C 0.367 -0.045 2.482 3.797 -0.845 -0.014
C -0.194 -0.208 3.773 2.648 -0.723 -3.862
C -1.500 0.168 3.826 1.232 -2.150 3.856
Cl -2.096 -0.258 5.332 -1.818 -0.079 2.306
C -2.270 0.541 2.851 -3.823 3.481 -2.620
C -1.594 0.805 1.620 -3.684 0.760 0.505
C 0.746 -0.333 -2.128 0.863 1.096 -4.872
C 0.298 -0.458 -3.451 -6.847 -2.439 2.336
C 1.093 0.013 -4.393 6.794 2.852 -3.045
C 2.236 0.496 -3.616 -0.036 -1.963 -0.255
O 2.018 0.140 -2.257 0.212 1.363 -1.144
H 1.074 -2.343 -0.778 0.012 3.917 2.017
H -1.449 -1.154 -0.081 0.078 0.250 -3.450
H 1.339 0.948 0.217 1.893 0.467 -0.264
H -0.203 1.514 -0.470 0.192 0.474 0.015
H 1.489 -0.373 2.201 -2.609 0.578 1.161
H 0.284 -0.879 4.490 -0.151 0.847 0.010
H -3.409 0.939 3.142 3.187 -1.368 -1.297
H -2.237 1.262 0.890 0.117 0.101 -0.624
H -0.741 -0.830 -3.765 1.586 0.456 1.087
H 1.134 0.028 -5.609 -0.601 -0.103 3.551
H 3.342 0.664 -3.857 -2.042 -0.032 0.386